Calculated enthalpies of isomers (isolated molecules, 298.15 K)

C11H13NO3 (±1 kJ/mol)

isomer                     enthalpy above the lowest of these (kJ/mol)
COc1ccc(CC(=O)/N=C/CO)cc1  0.0
COc1ccc(CC(=O)/N=C\CO)cc1  5.7

C6H8O2 (±1.5 kJ/mol)

isomer                enthalpy above the lowest of these (kJ/mol)
CC(=O)C/C=C/C=O       0.0
C=C[C@@H](C=O)/C=C\O  76.6
CC#CCC(=O)CO          97.8
C#CC/C(O)=C/OC        197.7

C8H15NO3 (±0.9 kJ/mol)

isomer                         enthalpy above the lowest of these (kJ/mol)
CC(=O)O[C@@H]1CCC[C@@H](CN)O1  0.0
CC(=O)O[C@@H]1CCC[C@H](CN)O1   0.6

C8H10O3 (±0.9 kJ/mol)

isomer                         enthalpy above the lowest of these (kJ/mol)
C#C[C@@H]1C[C@@H](C(=O)OC)CO1  0.0
C#C[C@@H]1C[C@H](C(=O)OC)CO1   1.2

C11H12N6O3S (±4 kJ/mol)

isomer                                        enthalpy above the lowest of these (kJ/mol)
CC(=O)CC(=O)c1[nH]c(C(N)=O)nc1CNc1ncns1       0.0
CC(=O)c1nsc(/N=C/c2nn[nH]c2C(N)=O)c1CCO       163.1
C=Cc1cc(NS(=O)(=O)c2nc(C)n[nH]2)nc(C(C)=O)n1  185.4
NS(=O)(=O)c1ccc(NCc2cncc(/C=N/O)n2)cn1        323.5
CC(C)(NC(=O)Nc1nnns1)c1ccccc1[N+](=O)[O-]     406.4

C13H25ClN2O2S (±1.2 kJ/mol)

isomer                                                        enthalpy above the lowest of these (kJ/mol)
C[C@@H](CCl)[C@@H]1CC[C@@]2(S(C)(=O)=O)CC[C@H](NN)[C@H]2C1    0.0
C[C@@H](CCl)[C@@H]1CC[C@@]2(S(C)(=O)=O)CC[C@@H](NN)[C@@H]2C1  11.9
C[C@@H](CCl)[C@H]1CC[C@]2(S(C)(=O)=O)CC[C@@H](NN)[C@H]2C1     17.4
C[C@@H](CCl)[C@H]1CC[C@@]2(S(C)(=O)=O)CC[C@@H](NN)[C@@H]2C1   24.9